A distorted molecule: calculated forces (kcal/mol/Å, ±0.2) and positions (Å); atoms in the order of the SMILES, hydrogens last

C=C(CO/C=C\C1CCC1)c1cccs1:

Energy above the relaxed shape: 14.1 kcal/mol

atom Fx Fy Fz x y z
C1 -0.7 -9.3 -5.4 3.244 -0.375 1.560
C2 6.7 27.9 36.9 2.483 0.237 0.631
C3 52.9 -23.9 -8.9 2.061 1.714 0.854
O4 -48.3 2.6 6.6 0.715 1.898 0.762
C5 -4.3 -1.3 -3.8 -0.009 1.216 1.723
C6 4.5 8.9 -19.7 -1.162 0.596 1.460
C7 74.1 14.3 22.4 -1.814 0.521 0.081
C8 -13.1 -13.7 23.6 -1.846 -0.927 -0.426
C9 -33.2 -45.3 21.5 -3.292 -0.968 0.099
C10 -45.3 24.8 -9.3 -3.286 0.537 0.176
C11 -4.8 -22.7 -25.8 2.006 -0.370 -0.567
C12 -23.2 28.9 -42.7 1.413 0.222 -1.642
C13 54.2 -26.8 116.4 1.061 -0.662 -2.765
C14 -17.4 15.9 -40.2 1.429 -1.952 -2.389
S15 3.7 2.8 15.1 2.157 -2.076 -0.880
H16 -3.0 -5.0 -8.5 3.554 0.143 2.471
H17 -2.0 14.9 4.1 3.563 -1.420 1.418
H18 -3.3 -1.8 -2.6 2.483 2.059 1.811
H19 -2.3 2.4 5.4 2.515 2.295 0.043
H20 4.2 1.3 -0.4 0.400 1.234 2.726
H21 -3.2 -1.9 1.7 -1.656 0.132 2.300
H22 -9.0 -2.4 4.5 -1.284 1.230 -0.572
H23 7.6 -2.0 -25.8 -1.870 -0.979 -1.481
H24 2.6 6.6 -6.2 -1.166 -1.661 0.014
H25 8.1 6.6 -15.5 -3.392 -1.423 1.114
H26 13.4 12.7 5.7 -4.069 -1.488 -0.510
H27 2.6 -6.0 0.2 -3.743 1.057 1.023
H28 -2.3 2.5 -5.3 -3.730 0.966 -0.716
H29 6.7 -27.0 5.7 1.191 1.318 -1.702
H30 -27.6 16.2 -53.8 0.603 -0.376 -3.622
H31 1.7 -0.2 4.2 1.291 -2.832 -3.002